Bond dissociation enthalpy by substituent (calculated, isolated molecules, 298.15 K, ±0.6 kcal/mol)

| substituent | molecule | product | bond dissociation enthalpy (kcal/mol) |
| --- | --- | --- | --- |
| trimethylsilyl | C[Si](C)(C)C(Cc1ccc(N)cc1)C(=O)O | C[Si](C)(C)C(Cc1ccc(N)cc1)C([O])=O + [H] | 108.8 |
| cyanomethyl | N#CCC(Cc1ccc(N)cc1)C(=O)O | N#CCC(Cc1ccc(N)cc1)C([O])=O + [H] | 109.3 |
| H | Nc1ccc(CCC(=O)O)cc1 | Nc1ccc(CCC([O])=O)cc1 + [H] | 109.5 |
| carboxymethyl | Nc1ccc(CC(CC(=O)O)C(=O)O)cc1 | Nc1ccc(CC(CC(=O)O)C([O])=O)cc1 + [H] | 110.2 |
| trifluoromethyl | Nc1ccc(CC(C(=O)O)C(F)(F)F)cc1 | Nc1ccc(CC(C([O])=O)C(F)(F)F)cc1 + [H] | 110.7 |

| substituent | molecule | product | bond dissociation enthalpy (kcal/mol) |
| --- | --- | --- | --- |
| carboxy | Nc1ccc(CC(O)(O)C(=O)O)cc1 | [CH2]c1ccc(N)cc1 + O=C(O)[C](O)O | 66.8 |
| 4-methylphenyl | Cc1ccc(C(O)(O)Cc2ccc(N)cc2)cc1 | Cc1ccc([C](O)O)cc1 + [CH2]c1ccc(N)cc1 | 68.0 |
| tert-butyl | CC(C)(C)C(O)(O)Cc1ccc(N)cc1 | CC(C)(C)[C](O)O + [CH2]c1ccc(N)cc1 | 75.5 |
| acetamido | CC(=O)NC(O)(O)Cc1ccc(N)cc1 | CC(=O)N[C](O)O + [CH2]c1ccc(N)cc1 | 75.6 |
| H | Nc1ccc(CC(O)O)cc1 | [CH2]c1ccc(N)cc1 + O[CH]O | 79.5 |